Isomers (computed, gas phase, 298.15 K)

C8H13NO2 (±0.9 kJ/mol):

isomer: enthalpy above the lowest of these (kJ/mol)
- CC(=O)N[C@H]1O[C@@H]1C1CCC1: 0
- CC(=O)N[C@H]1O[C@H]1C1CCC1: 4

C8H17NO2S (±0.9 kJ/mol):

- CN(C)[C@H]1CCC[C@@H]1S(C)(=O)=O: 0
- CN(C)[C@H]1CCC[C@H]1S(C)(=O)=O: 10

C10H11NO2 (±1 kJ/mol):

- COc1ccc(/C=N/C(C)=O)cc1: 0
- COc1ccc(/C=N\C(C)=O)cc1: 14

C13H15N3O (±1.1 kJ/mol):

- Cc1cc(/C=C/c2cn[nH]n2)cc(CCO)c1: 0
- Cc1cc(/C=C\c2cn[nH]n2)cc(CCO)c1: 0

C5H11NO2Si (±0.8 kJ/mol):

- O=C1N[C@H](CCO)[C@H]1[SiH3]: 0
- O=C1N[C@H](CCO)[C@@H]1[SiH3]: 3

C13H17N (±1 kJ/mol):

- C=C[C@H]1CC[C@@H](c2ccc(N)cc2)C1: 0
- C=C[C@H]1CC[C@H](c2ccc(N)cc2)C1: 1

C6H12O3 (±1.7 kJ/mol):

- COC(=O)[C@H](O)C(C)C: 0
- CC(C)[C@H](O)C(=O)CO: 39
- CO[C@H]1CO[C@@H](CO)C1: 121
- CO[C@H]1CO[C@H](OC)C1: 140

C9H14O3 (±0.9 kJ/mol):

- CC(=O)O[C@H]1C=CCC[C@H]1CO: 0
- CC(=O)O[C@H]1C=CCC[C@@H]1CO: 0